# Conformers of C/C=C(/NC(=O)c1ccccc1)C(=O)OC (computed, isolated molecules, atoms numbered as in the SMILES, hydrogens last, machine-learned potential, ±0.1 kcal/mol)

| conformer | shape | energy above the lowest (kcal/mol) |
| --- | --- | --- |
| 1 | C2-C3-N4-C5 1°; C3-N4-C5-O6 1°; N4-C5-C7-C8 -161°; C2-C3-C13-O14 -179°; C3-C13-O15-C16 -180°; hydrogen bond N4-H···O14 2.07 Å | 0.00 |
| 2 | C2-C3-N4-C5 2°; C3-N4-C5-O6 1°; N4-C5-C7-C8 25°; C2-C3-C13-O14 -2°; C3-C13-O15-C16 180° | 1.31 |
| 3 | C2-C3-N4-C5 137°; C3-N4-C5-O6 -1°; N4-C5-C7-C8 -24°; C2-C3-C13-O14 -36°; C3-C13-O15-C16 175° | 3.13 |
| 4 | C2-C3-N4-C5 137°; C3-N4-C5-O6 -3°; N4-C5-C7-C8 22°; C2-C3-C13-O14 -35°; C3-C13-O15-C16 176° | 3.67 |